Calculated electron affinities of radicals (isolated molecules, 298.15 K, ±0.5 kcal/mol):

radical	anion	electron affinity (kcal/mol)
CC(CC[N+](=O)[O-])OS([O])(=O)=O	CC(CC[N+](=O)[O-])OS(=O)(=O)[O-]	120.5